# Tautomers, calculated (isolated molecules, 298.15 K, ±0.5 kcal/mol)

tautomer A	tautomer B	ΔH (A to B) (kcal/mol)	ΔG (A to B) (kcal/mol)	B at equilibrium (%)
N#CC1CCC(C(F)F)=C1O	N#CC1CCC(C(F)F)C1=O	-8.3	-8.2	>99
N#CC1=C(O)C(C(F)F)CC1	N#CC1CCC(C(F)F)C1=O	-2.8	-2.7	99
N#CC1=C(O)C(Oc2ccccc2)CC1	N#CC1CCC(Oc2ccccc2)C1=O	-1.1	-0.9	82
N#CC1CCC(Oc2ccccc2)=C1O	N#CC1CCC(Oc2ccccc2)C1=O	-5.6	-5.4	>99
N#CCC1CCC(Br)=C1O	N#CCC1CCC(Br)C1=O	-7.6	-7.3	>99
N#CCC1=C(O)C(Br)CC1	N#CCC1CCC(Br)C1=O	-6.8	-6.4	>99